Vibrations, calculated (isolated molecules, harmonic)

**CC(=O)[C@@H]1SCC[C@@H]([C@H](O)[Si](C)(C)CN(C)C)S1, C12H25NO2S2Si**

Frequencies (harmonic, cm-1): 15, 21, 30, 46, 54, 75, 89, 96, 104, 125, 131, 145, 164, 168, 185, 202, 226, 236, 240, 249, 258, 269, 285, 289, 341, 353, 380, 400, 406, 415, 440, 464, 486, 533, 555, 639, 673, 687, 700, 703, 735, 736, 755, 780, 786, 803, 825, 836, 854, 867, 875, 878, 944, 1012, 1023, 1043, 1052, 1057, 1060, 1067, 1106, 1122, 1154, 1163, 1195, 1199, 1207, 1216, 1238, 1257, 1275, 1279, 1288, 1294, 1296, 1303, 1313, 1334, 1346, 1374, 1400, 1444, 1452, 1458, 1462, 1466, 1468, 1474, 1476, 1477, 1478, 1485, 1490, 1493, 1504, 1509, 1516, 1768, 2918, 2924, 2960, 2964, 3024, 3026, 3033, 3043, 3049, 3050, 3060, 3084, 3093, 3095, 3102, 3104, 3105, 3115, 3116, 3120, 3129, 3132, 3145, 3167, 3424
Zero-point energy: 949 kJ/mol
Entropy at 298.15 K (vibrations below 60 cm^-1 counted as 60): 674.4 J/(mol K)
Rotational constants (GHz): 0.574, 0.171, 0.154

**CC(=O)[C@@H]1SCC[C@H]([C@@H](O)[Si](C)(C)CN(C)C)S1, C12H25NO2S2Si**

Frequencies (harmonic, cm-1): 10, 24, 30, 55, 69, 80, 94, 95, 110, 117, 150, 152, 161, 172, 182, 208, 213, 219, 234, 253, 259, 268, 272, 287, 320, 335, 368, 370, 382, 409, 454, 463, 514, 584, 628, 644, 675, 695, 698, 703, 708, 730, 752, 763, 774, 816, 837, 842, 856, 862, 871, 892, 957, 962, 987, 1035, 1042, 1057, 1064, 1066, 1110, 1122, 1144, 1156, 1169, 1182, 1193, 1216, 1227, 1275, 1280, 1284, 1289, 1291, 1294, 1298, 1330, 1334, 1341, 1391, 1398, 1443, 1454, 1460, 1463, 1465, 1468, 1469, 1472, 1475, 1479, 1481, 1493, 1498, 1503, 1510, 1515, 1773, 2920, 2960, 2964, 2993, 3004, 3013, 3021, 3024, 3026, 3028, 3049, 3053, 3082, 3090, 3093, 3100, 3106, 3108, 3109, 3120, 3121, 3126, 3144, 3166, 3510
Zero-point energy: 948 kJ/mol
Entropy at 298.15 K (vibrations below 60 cm^-1 counted as 60): 673.4 J/(mol K)
Rotational constants (GHz): 0.573, 0.163, 0.151

**CC(=O)[C@@H]1SCC[C@@H](O)[C@@H]1C#CN1CCC[C@@H]1NO, C13H20N2O3S**

Frequencies (harmonic, cm-1): 20, 33, 35, 52, 65, 84, 98, 117, 144, 167, 178, 185, 193, 259, 263, 279, 292, 292, 326, 346, 359, 384, 404, 419, 440, 474, 488, 536, 543, 563, 585, 586, 675, 687, 713, 755, 758, 823, 850, 866, 875, 899, 919, 937, 953, 975, 991, 1014, 1028, 1036, 1050, 1053, 1074, 1102, 1120, 1122, 1152, 1158, 1166, 1184, 1206, 1229, 1229, 1245, 1265, 1274, 1292, 1307, 1317, 1326, 1338, 1348, 1355, 1360, 1362, 1366, 1385, 1395, 1398, 1409, 1452, 1472, 1476, 1486, 1489, 1489, 1501, 1514, 1526, 1765, 2294, 3021, 3032, 3036, 3042, 3058, 3060, 3067, 3068, 3074, 3083, 3095, 3109, 3112, 3119, 3123, 3138, 3161, 3464, 3797, 3834
Zero-point energy: 858 kJ/mol
Entropy at 298.15 K (vibrations below 60 cm^-1 counted as 60): 605.8 J/(mol K)
Rotational constants (GHz): 0.640, 0.196, 0.176

**CC(=O)[C@@H]1SCC[C@@H](O)[C@@H]1C#CN1CCC[C@H]1NO, C13H20N2O3S**

Frequencies (harmonic, cm-1): 15, 22, 34, 50, 66, 76, 88, 109, 128, 140, 154, 186, 198, 202, 263, 282, 288, 297, 320, 326, 347, 387, 399, 415, 434, 452, 480, 487, 538, 560, 568, 594, 641, 686, 713, 755, 801, 841, 859, 862, 894, 907, 927, 938, 965, 972, 989, 1011, 1017, 1031, 1051, 1053, 1074, 1103, 1121, 1132, 1139, 1157, 1183, 1184, 1219, 1228, 1236, 1240, 1263, 1266, 1292, 1306, 1322, 1327, 1338, 1344, 1356, 1362, 1363, 1372, 1394, 1396, 1405, 1411, 1453, 1472, 1473, 1488, 1489, 1489, 1493, 1503, 1536, 1763, 2296, 3034, 3041, 3042, 3044, 3046, 3057, 3071, 3072, 3075, 3080, 3092, 3097, 3117, 3118, 3130, 3140, 3164, 3454, 3795, 3840
Zero-point energy: 857 kJ/mol
Entropy at 298.15 K (vibrations below 60 cm^-1 counted as 60): 616.2 J/(mol K)
Rotational constants (GHz): 0.620, 0.169, 0.150